# Conformers (calculated, isolated molecules, atoms numbered as in the SMILES, hydrogens last, from a machine-learned potential, ±0.004 eV)

## COCC[C@@](N)(O)C(N)=O

| conformer | shape | ΔE (eV) |
| --- | --- | --- |
| 1 | C1-O2-C3-C4 -178°; O2-C3-C4-C5 71°; C3-C4-C5-N6 -71°; C4-C5-N6-H18 163°; C4-C5-O7-H20 96°; hydrogen bond N6-H···O2 2.08 Å; hydrogen bond O7-H···O10 2.01 Å | 0.000 |
| 2 | C1-O2-C3-C4 173°; O2-C3-C4-C5 -63°; C3-C4-C5-N6 -56°; C4-C5-N6-H18 167°; C4-C5-O7-H20 -38°; hydrogen bond O7-H···O2 1.85 Å | 0.033 |
| 3 | C1-O2-C3-C4 77°; O2-C3-C4-C5 69°; C3-C4-C5-N6 -68°; C4-C5-N6-H18 165°; C4-C5-O7-H20 96°; hydrogen bond N6-H···O2 2.09 Å; hydrogen bond O7-H···O10 2.02 Å | 0.055 |
| 4 | C1-O2-C3-C4 -178°; O2-C3-C4-C5 179°; C3-C4-C5-N6 178°; C4-C5-N6-H18 167°; C4-C5-O7-H20 106°; hydrogen bond O7-H···O10 1.98 Å | 0.094 |
| 5 | C1-O2-C3-C4 -166°; O2-C3-C4-C5 59°; C3-C4-C5-N6 172°; C4-C5-N6-H18 165°; C4-C5-O7-H20 51°; hydrogen bond O7-H···O2 1.95 Å | 0.099 |

## COc1cc(C)cc(NN)c1OC(F)(F)F

| conformer | shape | ΔE (eV) |
| --- | --- | --- |
| 1 | C1-O2-C3-C4 -2°; C7-C8-N9-N10 23°; C8-N9-N10-H26 38°; C8-C11-O12-C13 97°; C11-O12-C13-F14 172° | 0.000 |
| 2 | C1-O2-C3-C4 -1°; C7-C8-N9-N10 29°; C8-N9-N10-H26 -148°; C8-C11-O12-C13 96°; C11-O12-C13-F14 51° | 0.010 |
| 3 | C1-O2-C3-C4 -1°; C7-C8-N9-N10 27°; C8-N9-N10-H26 -147°; C8-C11-O12-C13 96°; C11-O12-C13-F14 -69° | 0.016 |
| 4 | C1-O2-C3-C4 1°; C7-C8-N9-N10 24°; C8-N9-N10-H26 36°; C8-C11-O12-C13 -108°; C11-O12-C13-F14 129° | 0.027 |
| 5 | C1-O2-C3-C4 107°; C7-C8-N9-N10 23°; C8-N9-N10-H26 38°; C8-C11-O12-C13 96°; C11-O12-C13-F14 52° | 0.099 |

## O=Cc1cc(C=O)nc(Cl)n1

| conformer | shape | ΔE (eV) |
| --- | --- | --- |
| 1 | O1-C2-C3-C4 0°; C4-C5-C6-O7 0° | 0.000 |
| 2 | O1-C2-C3-C4 0°; C4-C5-C6-O7 -180° | 0.163 |

## C#CN(C1CCCC1)S(=O)(=O)c1cc[nH]n1

| conformer | shape | ΔE (eV) |
| --- | --- | --- |
| 1 | C2-N3-C4-C5 -67°; C2-N3-S9-O10 38°; N3-S9-C12-C13 90° | 0.000 |
| 2 | C2-N3-C4-C5 61°; C2-N3-S9-O10 -41°; N3-S9-C12-C13 -96° | 0.015 |
| 3 | C2-N3-C4-C5 55°; C2-N3-S9-O10 166°; N3-S9-C12-C13 -107° | 0.046 |

## CC(C)[C@@H]1C=C(N(C)C)C1

| conformer | shape | ΔE (eV) |
| --- | --- | --- |
| 1 | C1-C2-C4-C5 -66°; C5-C6-N7-C8 -12° | 0.000 |
| 2 | C1-C2-C4-C5 45°; C5-C6-N7-C8 -13° | 0.048 |
| 3 | C1-C2-C4-C5 172°; C5-C6-N7-C8 149° | 0.059 |

## COC(=O)c1nc2ccc(Br)cc2[nH]1

| conformer | shape | ΔE (eV) |
| --- | --- | --- |
| 1 | C1-O2-C3-O4 0°; O2-C3-C5-N6 0° | 0.000 |
| 2 | C1-O2-C3-O4 0°; O2-C3-C5-N6 -180° | 0.088 |
| 3 | C1-O2-C3-O4 -180°; O2-C3-C5-N6 0° | 0.235 |